Computed conformers (gas phase, atoms numbered as in the SMILES, hydrogens last, ±0.1 kcal/mol):

**C=C[C@@H](OC)S/C=C\Cl**

conformer: shape | energy above the lowest (kcal/mol)
1: C1-C2-C3-O4 -2°; C2-C3-O4-C5 -167°; C2-C3-S6-C7 -62°; C3-S6-C7-C8 176° | 0.00
2: C1-C2-C3-O4 -140°; C2-C3-O4-C5 -166°; C2-C3-S6-C7 -65°; C3-S6-C7-C8 174° | 1.23
3: C1-C2-C3-O4 125°; C2-C3-O4-C5 -169°; C2-C3-S6-C7 -69°; C3-S6-C7-C8 169° | 1.59
4: C1-C2-C3-O4 -138°; C2-C3-O4-C5 61°; C2-C3-S6-C7 177°; C3-S6-C7-C8 -175° | 2.32
5: C1-C2-C3-O4 14°; C2-C3-O4-C5 72°; C2-C3-S6-C7 174°; C3-S6-C7-C8 -177° | 2.61

**C=C[C@@H]1[C@@H]2OCC[C@H](/C=N\OC#Cc3c[nH]cn3)[C@@H]2[C@H]1B(O)O**

1: C1-C2-C3-C4 -135°; C7-C8-C9-N10 168°; C9-N10-O11-C12 134°; C19-C20-B21-O22 73°; C20-B21-O22-H40 -168°; hydrogen bond O22-H···N18 1.93 Å | 0.00
2: C1-C2-C3-C4 -137°; C7-C8-C9-N10 170°; C9-N10-O11-C12 137°; C19-C20-B21-O22 -108°; C20-B21-O22-H40 1°; hydrogen bond O23-H···N18 1.90 Å | 1.56
3: C1-C2-C3-C4 126°; C7-C8-C9-N10 164°; C9-N10-O11-C12 141°; C19-C20-B21-O22 53°; C20-B21-O22-H40 -172°; hydrogen bond O22-H···N18 2.03 Å | 5.12
4: C1-C2-C3-C4 -135°; C7-C8-C9-N10 152°; C9-N10-O11-C12 -166°; C19-C20-B21-O22 103°; C20-B21-O22-H40 -178°; hydrogen bond O23-H···O11 2.10 Å | 7.80
5: C1-C2-C3-C4 121°; C7-C8-C9-N10 151°; C9-N10-O11-C12 -172°; C19-C20-B21-O22 129°; C20-B21-O22-H40 3°; hydrogen bond O23-H···O11 2.09 Å | 9.98

**C=C[C@@H]1[C@@H]2OCC[C@H](/C=N\OC#Cc3c[nH]cn3)[C@H]2[C@@H]1B(O)O**

1: C1-C2-C3-C4 -14°; C7-C8-C9-N10 165°; C9-N10-O11-C12 -179°; C19-C20-B21-O22 -147°; C20-B21-O22-H40 -178°; C3 on C4 equatorial; C9 on C8 equatorial; C20 on C19 equatorial | 0.00
2: C1-C2-C3-C4 -144°; C7-C8-C9-N10 82°; C9-N10-O11-C12 -178°; C19-C20-B21-O22 178°; C20-B21-O22-H40 177°; C3 on C4 equatorial; C9 on C8 equatorial; C20 on C19 equatorial | 3.14
3: C1-C2-C3-C4 -139°; C7-C8-C9-N10 152°; C9-N10-O11-C12 -169°; C19-C20-B21-O22 65°; C20-B21-O22-H40 -1°; hydrogen bond O22-H···O11 2.05 Å | 3.90